Vibrations of CP(C)[C@@H]1N[C@@H]1CCl, C5H11ClNP (computed, isolated molecules, harmonic)

Harmonic vibrations (cm^-1): 56, 56, 123, 170, 198, 203, 220, 248, 292, 332, 418, 482, 682, 705, 731, 761, 796, 829, 883, 912, 925, 942, 962, 969, 1009, 1113, 1149, 1166, 1250, 1275, 1294, 1315, 1328, 1358, 1457, 1469, 1469, 1477, 1483, 1492, 3023, 3026, 3094, 3100, 3112, 3112, 3129, 3131, 3151, 3172, 3522
Zero-point energy: 410 kJ/mol
Entropy at 298.15 K (vibrations below 60 cm^-1 counted as 60): 419.3 J/(mol K)
Rotational constants (GHz): 2.153, 0.933, 0.723